# Bond strengths, computed (isolated molecules, 298.15 K, some bonds left out, machine-learned potential, ±0.5 kcal/mol)

## N#Cc1c(S)cccc1[N+](=O)[O-]

| bond | radicals formed | bond dissociation enthalpy (kcal/mol) |
| --- | --- | --- |
| C-C | [C]#N + O=[N+]([O-])c1[c]c(S)ccc1 | 130.3 |
| C-S | N#Cc1[c]cccc1[N+](=O)[O-] + sulfanyl radical ([SH]) | 90.6 |
| S-H | N#Cc1c([S])cccc1[N+](=O)[O-] + hydrogen atom ([H]) | 85.6 |
| C-H | N#Cc1c(S)[c]ccc1[N+](=O)[O-] + hydrogen atom ([H]) | 114.4 |
| C-H | N#Cc1c(S)c[c]cc1[N+](=O)[O-] + hydrogen atom ([H]) | 113.9 |
| C-H | N#Cc1c([N+](=O)[O-])[c]ccc1S + hydrogen atom ([H]) | 116.5 |
| C-N | N#Cc1[c]cccc1S + O=[N+][O-] | 67.8 |

## N#Cc1ccc(C=CC=CN)cc1

| bond | radicals formed | bond dissociation enthalpy (kcal/mol) |
| --- | --- | --- |
| C-C | [C]#N + NC=CC=Cc1cc[c]cc1 | 135.0 |
| C-C | N#Cc1cc[c]cc1 + [CH]=CC=CN | 119.6 |
| C-C | [CH]=Cc1ccc(C#N)cc1 + [CH]=CN | 119.9 |
| C-N | [CH]=CC=Cc1ccc(C#N)cc1 + amino radical ([NH2]) | 104.3 |
| C-H | N#Cc1[c]cc(C=CC=CN)cc1 + hydrogen atom ([H]) | 114.1 |
| C-H | N#Cc1c[c]c(C=CC=CN)cc1 + hydrogen atom ([H]) | 112.8 |
| C-H | N#Cc1ccc([C]=CC=CN)cc1 + hydrogen atom ([H]) | 105.0 |
| C-H | N#Cc1ccc(C=[C]C=CN)cc1 + hydrogen atom ([H]) | 99.4 |
| C-H | N#Cc1ccc(C=C[C]=CN)cc1 + hydrogen atom ([H]) | 101.2 |
| C-H | N#Cc1ccc(C=CC=[C]N)cc1 + hydrogen atom ([H]) | 107.5 |
| N-H | N#Cc1ccc(C=CC=C[NH])cc1 + hydrogen atom ([H]) | 79.5 |

## NCc1coc(C(F)(F)F)n1

| bond | radicals formed | bond dissociation enthalpy (kcal/mol) |
| --- | --- | --- |
| C-N | amino radical ([NH2]) + [CH2]c1coc(C(F)(F)F)n1 | 75.3 |
| C-C | [CH2]N + FC(F)(F)c1n[c]co1 | 104.7 |
| C-C | NCc1co[c]n1 + F[C](F)F | 110.8 |
| C-F | NCc1coc([C](F)F)n1 + fluorine atom ([F]) | 118.1 |
| N-H | [NH]Cc1coc(C(F)(F)F)n1 + hydrogen atom ([H]) | 101.3 |
| C-H | N[CH]c1coc(C(F)(F)F)n1 + hydrogen atom ([H]) | 81.2 |
| C-H | NCc1[c]oc(C(F)(F)F)n1 + hydrogen atom ([H]) | 122.1 |

## NCOC(=O)C(O)Cl

| bond | radicals formed | bond dissociation enthalpy (kcal/mol) |
| --- | --- | --- |
| C-N | amino radical ([NH2]) + [CH2]OC(=O)C(O)Cl | 92.0 |
| C-O | NC[O] + O=[C]C(O)Cl | 102.4 |
| C-C | NCO[C]=O + O[CH]Cl | 87.1 |
| C-O | NCOC(=O)[CH]Cl + hydroxyl radical ([OH]) | 91.3 |
| C-Cl | NCOC(=O)[CH]O + chlorine atom ([Cl]) | 69.9 |
| N-H | [NH]COC(=O)C(O)Cl + hydrogen atom ([H]) | 104.3 |
| C-H | N[CH]OC(=O)C(O)Cl + hydrogen atom ([H]) | 97.4 |
| C-H | NCOC(=O)[C](O)Cl + hydrogen atom ([H]) | 89.9 |
| O-H | NCOC(=O)C([O])Cl + hydrogen atom ([H]) | 110.4 |

## CN(C)c1ccc2cc(C(C)(C)C)oc2c1

| bond | radicals formed | bond dissociation enthalpy (kcal/mol) |
| --- | --- | --- |
| C-N | methyl radical ([CH3]) + C[N]c1ccc2cc(C(C)(C)C)oc2c1 | 66.9 |
| C-N | C[N]C + CC(C)(C)c1cc2cc[c]cc2o1 | 93.8 |
| C-C | CN(C)c1ccc2c[c]oc2c1 + tert-butyl radical (C[C](C)C) | 110.0 |
| C-C | C[C](C)c1cc2ccc(N(C)C)cc2o1 + methyl radical ([CH3]) | 72.0 |
| C-H | [CH2]N(C)c1ccc2cc(C(C)(C)C)oc2c1 + hydrogen atom ([H]) | 89.9 |
| C-H | CN(C)c1[c]cc2cc(C(C)(C)C)oc2c1 + hydrogen atom ([H]) | 111.4 |
| C-H | CN(C)c1c[c]c2cc(C(C)(C)C)oc2c1 + hydrogen atom ([H]) | 112.9 |
| C-H | CN(C)c1ccc2[c]c(C(C)(C)C)oc2c1 + hydrogen atom ([H]) | 119.5 |
| C-H | [CH2]C(C)(C)c1cc2ccc(N(C)C)cc2o1 + hydrogen atom ([H]) | 102.7 |
| C-H | CN(C)c1[c]c2oc(C(C)(C)C)cc2cc1 + hydrogen atom ([H]) | 113.8 |

## C#CCCC(=O)OC(C=C)C(=O)OC

| bond | radicals formed | bond dissociation enthalpy (kcal/mol) |
| --- | --- | --- |
| C-C | [C]#C + [CH2]CC(=O)OC(C=C)C(=O)OC | 125.1 |
| C-C | C#C[CH2] + [CH2]C(=O)OC(C=C)C(=O)OC | 75.3 |
| C-C | C#CC[CH2] + C=CC(O[C]=O)C(=O)OC | 96.1 |
| C-O | C#CCC[C]=O + C=CC([O])C(=O)OC | 102.6 |
| C-O | C#CCCC([O])=O + C=C[CH]C(=O)OC | 69.7 |
| C-C | C#CCCC(=O)O[CH]C(=O)OC + vinyl radical ([CH]=C) | 93.8 |
| C-C | C#CCCC(=O)O[CH]C=C + CO[C]=O | 75.2 |
| C-O | C#CCCC(=O)OC([C]=O)C=C + methoxy radical (C[O]) | 100.4 |
| C-O | C#CCCC(=O)OC(C=C)C([O])=O + methyl radical ([CH3]) | 89.8 |
| C-H | [C]#CCCC(=O)OC(C=C)C(=O)OC + hydrogen atom ([H]) | 133.3 |
| C-H | C#C[CH]CC(=O)OC(C=C)C(=O)OC + hydrogen atom ([H]) | 89.5 |
| C-H | C#CC[CH]C(=O)OC(C=C)C(=O)OC + hydrogen atom ([H]) | 95.5 |
| C-H | C#CCCC(=O)O[C](C=C)C(=O)OC + hydrogen atom ([H]) | 81.3 |
| C-H | C#CCCC(=O)OC([C]=C)C(=O)OC + hydrogen atom ([H]) | 111.0 |
| C-H | [CH]=CC(OC(=O)CCC#C)C(=O)OC + hydrogen atom ([H]) | 111.9 |
| C-H | C#CCCC(=O)OC(C=C)C(=O)O[CH2] + hydrogen atom ([H]) | 100.3 |

## OB(O)C1NC1c1ccncc1

| bond | radicals formed | bond dissociation enthalpy (kcal/mol) |
| --- | --- | --- |
| B-O | hydroxyl radical ([OH]) + O[B]C1NC1c1ccncc1 | 149.6 |
| C-B | O[B]O + [CH]1NC1c1ccncc1 | 111.7 |
| C-C | OB(O)C1[CH]N1 + [c]1ccncc1 | 109.4 |
| O-H | [O]B(O)C1NC1c1ccncc1 + hydrogen atom ([H]) | 115.7 |
| C-H | OB(O)[C]1NC1c1ccncc1 + hydrogen atom ([H]) | 98.9 |
| N-H | OB(O)C1[N]C1c1ccncc1 + hydrogen atom ([H]) | 95.4 |
| C-H | OB(O)C1N[C]1c1ccncc1 + hydrogen atom ([H]) | 96.3 |
| C-H | OB(O)C1NC1c1[c]cncc1 + hydrogen atom ([H]) | 113.7 |
| C-H | OB(O)C1NC1c1c[c]ncc1 + hydrogen atom ([H]) | 107.5 |

## CS(=O)(=O)CNC(=O)CC#N

| bond | radicals formed | bond dissociation enthalpy (kcal/mol) |
| --- | --- | --- |
| C-S | methyl radical ([CH3]) + N#CCC(=O)NC[S](=O)=O | 72.4 |
| C-S | C[S](=O)=O + [CH2]NC(=O)CC#N | 64.3 |
| C-N | [CH2]S(C)(=O)=O + N#CCC([NH])=O | 100.9 |
| C-N | CS(=O)(=O)C[NH] + N#CC[C]=O | 100.3 |
| C-C | CS(=O)(=O)CN[C]=O + [CH2]C#N | 80.3 |
| C-C | [CH2]C(=O)NCS(C)(=O)=O + [C]#N | 114.3 |
| C-H | [CH2]S(=O)(=O)CNC(=O)CC#N + hydrogen atom ([H]) | 104.2 |
| C-H | CS(=O)(=O)[CH]NC(=O)CC#N + hydrogen atom ([H]) | 98.8 |
| N-H | CS(=O)(=O)C[N]C(=O)CC#N + hydrogen atom ([H]) | 108.8 |
| C-H | CS(=O)(=O)CNC(=O)[CH]C#N + hydrogen atom ([H]) | 91.5 |